Computed proton affinities (isolated molecules, 298.15 K, ±2 kJ/mol)

**Cc1ccc(C=CN(C)CC2CC2)cc1**

ion formed: atom | proton affinity (kJ/mol)
Cc1ccc(C=C[NH+](C)CC2CC2)cc1: N | 962

**CC(C)c1cccc(C(=O)CCO)c1**

CC(C)c1cccc(C(=[OH+])CCO)c1: O | 903

**FC(F)c1cccnn1**

FC(F)c1ccc[nH+]n1: N | 887
FC(F)c1cccn[nH+]1: N | 884